**Calculated reaction thermochemistry (gas phase, 298.15 K, ±0.02 eV)**

| reaction | type | ΔH (eV) |
| --- | --- | --- |
| O=C(Cl)CC1CO1 + O (water) ⇌ O=C(O)CC1CO1 (carboxymethyloxirane) + Cl (hydrogen chloride) | hydrolysis of the acyl chloride | -0.421 |
| O=C(Cl)CC1CO1 + O (water) ⇌ O=C(Cl)CC(O)CO | opening of the epoxide with water | -1.022 |
| O=C(Cl)CC1CO1 + C (methane) ⇌ CC(=O)Cl (acetyl chloride) + CC1CO1 (methyloxirane) | exchange of groups with methane | 0.033 |
| O=C(Cl)CC1CO1 + ClCl (chlorine) ⇌ O=C(Cl)CC1OC1Cl + Cl (hydrogen chloride) | chlorination of a saturated carbon | -1.313 |